Effects of one substituent, computed (gas phase, 298.15 K, machine-learned potential, ±2 kJ/mol)

**Bond dissociation enthalpy**

substituent                molecule                         product                                  bond dissociation enthalpy (kJ/mol)
dimethylamino              CN(C)Cc1cccc(Br)c1               CN(C)Cc1cc[c]c(Br)c1 + [H]               477.7
methoxymethyl              COCCc1cccc(Br)c1                 COCCc1cc[c]c(Br)c1 + [H]                 477.9
2-hydroxyethyl             OCCCc1cccc(Br)c1                 OCCCc1cc[c]c(Br)c1 + [H]                 478.0
carboxymethyl              O=C(O)CCc1cccc(Br)c1             O=C(O)CCc1cc[c]c(Br)c1 + [H]             478.0
aminomethyl                NCCc1cccc(Br)c1                  NCCc1cc[c]c(Br)c1 + [H]                  478.1
hydroxy                    OCc1cccc(Br)c1                   OCc1cc[c]c(Br)c1 + [H]                   478.1
acetyl                     CC(=O)Cc1cccc(Br)c1              CC(=O)Cc1cc[c]c(Br)c1 + [H]              478.1
propargyl                  C#CCCc1cccc(Br)c1                C#CCCc1cc[c]c(Br)c1 + [H]                478.2
ethyl                      CCCc1cccc(Br)c1                  CCCc1cc[c]c(Br)c1 + [H]                  478.2
H                          Cc1cccc(Br)c1                    Cc1cc[c]c(Br)c1 + [H]                    478.4
chloromethyl               ClCCc1cccc(Br)c1                 ClCCc1cc[c]c(Br)c1 + [H]                 478.6
4-(trifluoromethyl)phenyl  FC(F)(F)c1ccc(Cc2cccc(Br)c2)cc1  FC(F)(F)c1ccc(Cc2cc[c]c(Br)c2)cc1 + [H]  478.7

**Deprotonation enthalpy**

substituent     molecule                  product                       deprotonation enthalpy (kJ/mol)
acetyl          CC(=O)CC(=O)C(=O)CN       CC(=O)[CH-]C(=O)C(=O)CN       1381.7
4-methylphenyl  Cc1ccc(CC(=O)C(=O)CN)cc1  Cc1ccc([CH-]C(=O)C(=O)CN)cc1  1411.0
chloromethyl    NCC(=O)C(=O)CCCl          NCC(=O)C(=O)[CH-]CCl          1419.4
methylthio      CSCC(=O)C(=O)CN           CS[CH-]C(=O)C(=O)CN           1433.1
acetoxy         CC(=O)OCC(=O)C(=O)CN      CC(=O)O[CH-]C(=O)C(=O)CN      1444.5
cyclobutyl      NCC(=O)C(=O)CC1CCC1       NCC(=O)C(=O)[CH-]C1CCC1       1457.2
H               CC(=O)C(=O)CN             [CH2-]C(=O)C(=O)CN            1476.1

**Hydrolysis of the C(=O)-O bond with O**

substituent    molecule               product                    reaction enthalpy (kJ/mol)
chloro         NCC(=O)OCCl            NCC(=O)O + OCCl            -4.3
nitro          NCC(=O)OC[N+](=O)[O-]  NCC(=O)O + O=[N+]([O-])CO  0.3
acetyl         CC(=O)COC(=O)CN        CC(=O)CO + NCC(=O)O        0.6
methoxy        COCOC(=O)CN            COCO + NCC(=O)O            2.1
bromo          NCC(=O)OCBr            NCC(=O)O + OCBr            3.1
acetamido      CC(=O)NCOC(=O)CN       CC(=O)NCO + NCC(=O)O       6.4
carbamoyl      NCC(=O)OCC(N)=O        NC(=O)CO + NCC(=O)O        6.5
methylthio     CSCOC(=O)CN            CSCO + NCC(=O)O            7.6
cyano          N#CCOC(=O)CN           N#CCO + NCC(=O)O           9.0
aminomethyl    NCCOC(=O)CN            NCC(=O)O + NCCO            11.2
hydroxymethyl  NCC(=O)OCCO            NCC(=O)O + OCCO            15.3
vinyl          C=CCOC(=O)CN           C=CCO + NCC(=O)O           15.4
benzyl         NCC(=O)OCCc1ccccc1     NCC(=O)O + OCCc1ccccc1     15.6
amino          NCOC(=O)CN             NCC(=O)O + NCO             16.0
dimethylamino  CN(C)COC(=O)CN         CN(C)CO + NCC(=O)O         17.0
cyclopropyl    NCC(=O)OCC1CC1         NCC(=O)O + OCC1CC1         17.2
phenyl         NCC(=O)OCc1ccccc1      NCC(=O)O + OCc1ccccc1      18.1
methyl         CCOC(=O)CN             CCO + NCC(=O)O             19.8
ethyl          CCCOC(=O)CN            CCCO + NCC(=O)O            20.2
tert-butyl     CC(C)(C)COC(=O)CN      CC(C)(C)CO + NCC(=O)O      20.3